A relaxed molecule: calculated positions (Å); atoms in no particular order

atom x y z
C1 -0.163 -1.670 -1.038
C2 2.111 -1.020 -0.170
H3 -2.049 1.782 1.936
H4 3.134 -1.280 0.060
C5 1.278 -1.921 -0.680
C6 -1.395 2.514 1.473
H7 1.787 -0.006 0.023
H8 -0.368 2.365 1.792
H9 -0.796 -2.378 -0.497
H10 -1.720 3.517 1.738
H11 1.625 -2.930 -0.868
S12 -1.512 2.408 -0.328
H13 -0.314 -1.892 -2.097
C14 -0.627 -0.310 -0.780
C15 -0.990 0.825 -0.563

SMILES: C=CCC#CSC